Conformers of C#CCC/N=C(/CC(F)F)OC (computed, isolated molecules, atoms numbered as in the SMILES, hydrogens last, ±0.4 kJ/mol)

conformer	shape	ΔE (kJ/mol)
1	C2-C3-C4-N5 -179°; C3-C4-N5-C6 -180°; N5-C6-C7-C8 -79°; C6-C7-C8-F9 178°; N5-C6-O11-C12 -179°	0.0
2	C2-C3-C4-N5 61°; C3-C4-N5-C6 -113°; N5-C6-C7-C8 -79°; C6-C7-C8-F9 174°; N5-C6-O11-C12 180°	0.6
3	C2-C3-C4-N5 65°; C3-C4-N5-C6 -159°; N5-C6-C7-C8 -76°; C6-C7-C8-F9 178°; N5-C6-O11-C12 176°	1.7
4	C2-C3-C4-N5 176°; C3-C4-N5-C6 84°; N5-C6-C7-C8 81°; C6-C7-C8-F9 64°; N5-C6-O11-C12 175°	1.8
5	C2-C3-C4-N5 65°; C3-C4-N5-C6 -167°; N5-C6-C7-C8 -77°; C6-C7-C8-F9 178°; N5-C6-O11-C12 178°	1.9